Calculated reaction energies (isolated molecules, 298.15 K, from a machine-learned potential, ±0.02 eV):

reaction: type | reaction enthalpy (eV)
NCOCCO + chlorine, ClCl -> NCOC(Cl)CO + hydrogen chloride, Cl: chlorination of a saturated carbon | -1.505